**Calculated bond lengths and angles of CNc1cnc2c(c1NCC(F)(F)F)CCN2 (gas phase, atoms numbered as in the SMILES, hydrogens last)**

bond: length (Å)
C1-N2: 1.466
N2-C3: 1.430
C3:C4: 1.381
C4:N5: 1.346
N5:C6: 1.321
C6:C7: 1.402
C7:C8: 1.382
C8-N9: 1.386
N9-C10: 1.435
C10-C11: 1.516
C11-F12: 1.340
C11-F13: 1.335
C11-F14: 1.338
C7-C15: 1.507
C15-C16: 1.541
C16-N17: 1.464
C8:C3: 1.418
N17-C6: 1.389

angle: value (degrees)
C1-N2-C3: 112.8
N2-C3-C4: 122.9
N2-C3-C8: 117.8
C4-C3-C8: 119.2
C3-C4-N5: 125.1
C4-N5-C6: 114.0
N5-C6-C7: 126.9
N5-C6-N17: 122.8
C7-C6-N17: 110.3
C6-C7-C8: 118.0
C6-C7-C15: 108.2
C8-C7-C15: 133.8
C7-C8-N9: 125.6
C7-C8-C3: 116.7